Calculated bond dissociation enthalpy by substituent (isolated molecules, 298.15 K, ±0.02 eV)

substituent: molecule; product; bond dissociation enthalpy (eV)
nitro: NCC(O)C[N+](=O)[O-]; NCC(O)[CH][N+](=O)[O-] + [H]; 4.260
H: CC(O)CN; [CH2]C(O)CN + [H]; 4.453
chloro: NCC(O)CCl; NCC(O)[CH]Cl + [H]; 4.260
hydroxymethyl: NCC(O)CCO; NCC(O)[CH]CO + [H]; 4.410
trifluoromethyl: NCC(O)CC(F)(F)F; NCC(O)[CH]C(F)(F)F + [H]; 4.436

dimethylamino: CC(Cl)CCN(C)C; [CH2]C(C)Cl + [CH2]N(C)C; 3.538
fluoro: CC(Cl)CCF; [CH2]C(C)Cl + [CH2]F; 3.994
ethynyl: C#CCCC(C)Cl; C#C[CH2] + [CH2]C(C)Cl; 3.431
acetoxy: CC(=O)OCCC(C)Cl; [CH2]OC(C)=O + [CH2]C(C)Cl; 3.891
methoxy: COCCC(C)Cl; [CH2]OC + [CH2]C(C)Cl; 3.789